# Conformers of NCc1c[nH]nc1CS[C@@]1(C#C[C@@H]2C[C@@H]3CC[C@H]3N2)CCCN1, computed (isolated molecules, atoms numbered as in the SMILES, hydrogens last, machine-learned potential, ±0.4 kJ/mol)

| conformer | shape | ΔE (kJ/mol) |
| --- | --- | --- |
| 1 | H24-N1-C2-C3 175°; N1-C2-C3-C4 73°; N6-C7-C8-S9 -111°; C7-C8-S9-C10 58°; C8-S9-C10-C11 -75° | 0.00 |
| 2 | H24-N1-C2-C3 177°; N1-C2-C3-C4 72°; N6-C7-C8-S9 -115°; C7-C8-S9-C10 61°; C8-S9-C10-C11 -74° | 2.84 |
| 3 | H24-N1-C2-C3 67°; N1-C2-C3-C4 23°; N6-C7-C8-S9 -107°; C7-C8-S9-C10 83°; C8-S9-C10-C11 66°; hydrogen bond N23-H···N6 2.21 Å | 3.48 |
| 4 | H24-N1-C2-C3 -173°; N1-C2-C3-C4 17°; N6-C7-C8-S9 113°; C7-C8-S9-C10 -58°; C8-S9-C10-C11 86° | 4.62 |
| 5 | H24-N1-C2-C3 -61°; N1-C2-C3-C4 117°; N6-C7-C8-S9 68°; C7-C8-S9-C10 79°; C8-S9-C10-C11 59° | 18.67 |